Geometry of C=C(CO/C=C/CF)C(F)(F)F, C7H8F4O (calculated, gas phase, Å, at the energy minimum)

20
C7H8F4O
H -0.4066 0.9550 -0.6058
C 2.0183 2.2580 -0.6851
H -2.7397 -3.0981 0.3809
F 1.0667 2.9863 -1.2897
C 1.4337 1.3941 0.3917
C -1.0477 -1.2208 0.7216
F 2.9399 3.1040 -0.2338
H 1.3960 0.8856 2.4179
H 2.5774 2.2358 1.9335
H 0.8526 -0.2677 -0.8199
C 1.8268 1.5136 1.6546
H -2.3066 -3.3690 -1.3202
F 2.5928 1.5119 -1.6425
H -1.2195 -1.0710 -1.3862
C -2.5722 -2.6147 -0.5810
H -1.3838 -1.7066 1.6274
F -3.7880 -2.0686 -0.9942
C -1.5384 -1.5548 -0.4748
O -0.1051 -0.2953 1.0048
C 0.4033 0.4222 -0.0993

Rotational constants (GHz): 2.051, 0.332, 0.306